Conformers (calculated, isolated molecules, atoms numbered as in the SMILES, hydrogens last, ±0.1 kcal/mol)

NC#C[C@@H]1CCCc2c1ccc([C@H](Br)C=O)c2N:

conformer	shape	energy above the lowest (kcal/mol)
1	C11-C12-C13-Br14 -120°; C12-C13-C15-O16 -121°; C12-C17-N18-H32 -34°	0.00
2	C11-C12-C13-Br14 -109°; C12-C13-C15-O16 137°; C12-C17-N18-H32 -165°	0.06
3	C11-C12-C13-Br14 -120°; C12-C13-C15-O16 -122°; C12-C17-N18-H32 -34°	0.16
4	C11-C12-C13-Br14 -111°; C12-C13-C15-O16 139°; C12-C17-N18-H32 -169°	0.24
5	C11-C12-C13-Br14 -108°; C12-C13-C15-O16 137°; C12-C17-N18-H32 -165°	0.32

NC#CCOc1nc(B(O)O/C=N/O)cc(C=O)c1Br:

conformer	shape	energy above the lowest (kcal/mol)
1	C3-C4-O5-C6 74°; C4-O5-C6-N7 5°; N7-C8-B9-O10 2°; C8-B9-O10-H25 179°; C8-B9-O11-C12 180°; hydrogen bond O10-H···N13 1.91 Å	0.00
2	C3-C4-O5-C6 72°; C4-O5-C6-N7 3°; N7-C8-B9-O10 154°; C8-B9-O10-H25 177°; C8-B9-O11-C12 -8°; hydrogen bond N1-H···O14 2.11 Å	1.79
3	C3-C4-O5-C6 69°; C4-O5-C6-N7 0°; N7-C8-B9-O10 -2°; C8-B9-O10-H25 -1°; C8-B9-O11-C12 32°; hydrogen bond O10-H···N7 2.10 Å	2.24
4	C3-C4-O5-C6 -66°; C4-O5-C6-N7 -1°; N7-C8-B9-O10 173°; C8-B9-O10-H25 -1°; C8-B9-O11-C12 -14°	3.67
5	C3-C4-O5-C6 -179°; C4-O5-C6-N7 -1°; N7-C8-B9-O10 -168°; C8-B9-O10-H25 3°; C8-B9-O11-C12 -179°	4.44

NC#CCOc1nc(B(O)O/C=N\O)cc(C=O)c1Br:

conformer	shape	energy above the lowest (kcal/mol)
1	C3-C4-O5-C6 69°; C4-O5-C6-N7 2°; N7-C8-B9-O10 -4°; C8-B9-O10-H25 1°; C8-B9-O11-C12 179°; hydrogen bond O10-H···N7 2.24 Å	0.00
2	C3-C4-O5-C6 71°; C4-O5-C6-N7 1°; N7-C8-B9-O10 144°; C8-B9-O10-H25 -4°; C8-B9-O11-C12 -9°; hydrogen bond N1-H···N13 2.18 Å	1.95
3	C3-C4-O5-C6 65°; C4-O5-C6-N7 6°; N7-C8-B9-O10 -168°; C8-B9-O10-H25 179°; C8-B9-O11-C12 17°	3.19
4	C3-C4-O5-C6 179°; C4-O5-C6-N7 0°; N7-C8-B9-O10 0°; C8-B9-O10-H25 0°; C8-B9-O11-C12 -180°; hydrogen bond O10-H···N7 2.29 Å	3.50
5	C3-C4-O5-C6 -178°; C4-O5-C6-N7 0°; N7-C8-B9-O10 -177°; C8-B9-O10-H25 -164°; C8-B9-O11-C12 -169°; hydrogen bond O10-H···O14 1.89 Å	7.13